**Bond lengths and angles (calculated, isolated molecules, atoms numbered as in the SMILES, hydrogens last)**

**CC(=O)[C@H]1C(=O)OC[C@@H]1Br**

bond: length (Å)
- C1-C2: 1.499
- C2=O3: 1.209
- C2-C4: 1.533
- C4-C5: 1.529
- C5=O6: 1.194
- C5-O7: 1.348
- O7-C8: 1.436
- C8-C9: 1.521
- C9-Br10: 1.946
- C9-C4: 1.515
- C1-H11: 1.085
- C1-H12: 1.091
- C1-H13: 1.090
- C4-H14: 1.087
- C8-H15: 1.084
- C8-H16: 1.090
- C9-H17: 1.083

angle: value (degrees)
- C1-C2-O3: 123.8
- C1-C2-C4: 115.7
- O3-C2-C4: 120.4
- C2-C4-C5: 108.0
- C2-C4-C9: 112.2
- C5-C4-C9: 103.1
- C4-C5-O6: 127.3
- C4-C5-O7: 109.3
- O6-C5-O7: 123.4
- C5-O7-C8: 110.8
- O7-C8-C9: 105.7
- C8-C9-Br10: 110.8
- C8-C9-C4: 102.4
- Br10-C9-C4: 110.0

**C=C(N)OCN1C[C@H]([N+](=O)[O-])O[C@H]1[C@@H](O)c1ccccc1**

bond: length (Å)
- C1=C2: 1.341
- C2-N3: 1.384
- C2-O4: 1.357
- O4-C5: 1.423
- C5-N6: 1.425
- N6-C7: 1.461
- C7-C8: 1.525
- C8-N9: 1.537
- N9=O10: 1.221
- N9-O11: 1.214
- C8-O12: 1.369
- O12-C13: 1.436
- C13-C14: 1.525
- C14-O15: 1.416
- C14-C16: 1.508
- C16:C17: 1.393
- C17:C18: 1.391
- C18:C19: 1.390
- C19:C20: 1.392
- C20:C21: 1.390
- C13-N6: 1.448
- C21:C16: 1.395
- C1-H22: 1.078
- C1-H23: 1.075
- N3-H24: 1.005
- N3-H25: 1.009
- C5-H26: 1.091
- C5-H27: 1.091
- C7-H28: 1.088
- C7-H29: 1.086
- C8-H30: 1.087
- C13-H31: 1.091
- C14-H32: 1.095
- O15-H33: 0.959
- C17-H34: 1.083
- C18-H35: 1.081
- C19-H36: 1.081
- C20-H37: 1.081
- C21-H38: 1.081

angle: value (degrees)
- C1-C2-N3: 126.0
- C1-C2-O4: 125.3
- N3-C2-O4: 108.7
- C2-O4-C5: 118.0
- O4-C5-N6: 109.4
- C5-N6-C7: 115.6
- C5-N6-C13: 115.3
- C7-N6-C13: 106.3
- N6-C7-C8: 103.3
- C7-C8-N9: 111.1
- C7-C8-O12: 106.4
- N9-C8-O12: 111.0
- C8-N9-O10: 114.7
- C8-N9-O11: 119.2

**C=C(N)OCN1C[C@H]([N+](=O)[O-])O[C@@H]1[C@H](O)c1ccccc1**

bond: length (Å)
- C1=C2: 1.341
- C2-N3: 1.385
- C2-O4: 1.356
- O4-C5: 1.424
- C5-N6: 1.429
- N6-C7: 1.455
- C7-C8: 1.528
- C8-N9: 1.536
- N9=O10: 1.214
- N9-O11: 1.221
- C8-O12: 1.369
- O12-C13: 1.464
- C13-C14: 1.525
- C14-O15: 1.402
- C14-C16: 1.512
- C16:C17: 1.392
- C17:C18: 1.392
- C18:C19: 1.389
- C19:C20: 1.391
- C20:C21: 1.389
- C13-N6: 1.440
- C21:C16: 1.395
- C1-H22: 1.075
- C1-H23: 1.078
- N3-H24: 1.005
- N3-H25: 1.009
- C5-H26: 1.086
- C5-H27: 1.092
- C7-H28: 1.091
- C7-H29: 1.085
- C8-H30: 1.088
- C13-H31: 1.093
- C14-H32: 1.098
- O15-H33: 0.966
- C17-H34: 1.080
- C18-H35: 1.081
- C19-H36: 1.081
- C20-H37: 1.081
- C21-H38: 1.083

angle: value (degrees)
- C1-C2-N3: 125.7
- C1-C2-O4: 125.5
- N3-C2-O4: 108.8
- C2-O4-C5: 117.3
- O4-C5-N6: 110.2
- C5-N6-C7: 115.0
- C5-N6-C13: 123.0
- C7-N6-C13: 104.5
- N6-C7-C8: 102.9
- C7-C8-N9: 111.6
- C7-C8-O12: 105.9
- N9-C8-O12: 110.1
- C8-N9-O10: 119.1
- C8-N9-O11: 115.2

**C=CCCCCCF**

bond: length (Å)
- C1=C2: 1.332
- C2-C3: 1.496
- C3-C4: 1.527
- C4-C5: 1.521
- C5-C6: 1.521
- C6-C7: 1.508
- C7-F8: 1.392
- C1-H9: 1.082
- C1-H10: 1.080
- C2-H11: 1.086
- C3-H12: 1.092
- C3-H13: 1.094
- C4-H14: 1.093
- C4-H15: 1.094
- C5-H16: 1.091
- C5-H17: 1.094
- C6-H18: 1.092
- C6-H19: 1.094
- C7-H20: 1.091
- C7-H21: 1.089

angle: value (degrees)
- C1-C2-C3: 124.5
- C2-C3-C4: 112.5
- C3-C4-C5: 112.5
- C4-C5-C6: 112.6
- C5-C6-C7: 113.0
- C6-C7-F8: 110.0

**CC(=O)/C=C\C=N/C1CCC1**

bond: length (Å)
- C1-C2: 1.507
- C2=O3: 1.214
- C2-C4: 1.489
- C4=C5: 1.347
- C5-C6: 1.467
- C6=N7: 1.281
- N7-C8: 1.446
- C8-C9: 1.549
- C9-C10: 1.544
- C10-C11: 1.545
- C11-C8: 1.539
- C1-H12: 1.085
- C1-H13: 1.090
- C1-H14: 1.091
- C4-H15: 1.084
- C5-H16: 1.082
- C6-H17: 1.082
- C8-H18: 1.093
- C9-H19: 1.089
- C9-H20: 1.089
- C10-H21: 1.087
- C10-H22: 1.089
- C11-H23: 1.087
- C11-H24: 1.089

angle: value (degrees)
- C1-C2-O3: 121.7
- C1-C2-C4: 115.0
- O3-C2-C4: 123.4
- C2-C4-C5: 127.0
- C4-C5-C6: 126.5
- C5-C6-N7: 125.5
- C6-N7-C8: 120.0
- N7-C8-C9: 117.7
- N7-C8-C11: 116.1
- C9-C8-C11: 88.0
- C8-C9-C10: 88.1
- C9-C10-C11: 88.0
- C10-C11-C8: 88.4

**CC(=O)/C=C\C=N\C1CCC1**

bond: length (Å)
- C1-C2: 1.507
- C2=O3: 1.216
- C2-C4: 1.486
- C4=C5: 1.346
- C5-C6: 1.459
- C6=N7: 1.279
- N7-C8: 1.439
- C8-C9: 1.544
- C9-C10: 1.544
- C10-C11: 1.544
- C11-C8: 1.544
- C1-H12: 1.090
- C1-H13: 1.085
- C1-H14: 1.091
- C4-H15: 1.083
- C5-H16: 1.083
- C6-H17: 1.088
- C8-H18: 1.096
- C9-H19: 1.087
- C9-H20: 1.089
- C10-H21: 1.087
- C10-H22: 1.088
- C11-H23: 1.089
- C11-H24: 1.087

angle: value (degrees)
- C1-C2-O3: 121.5
- C1-C2-C4: 115.1
- O3-C2-C4: 123.4
- C2-C4-C5: 126.6
- C4-C5-C6: 127.3
- C5-C6-N7: 118.1
- C6-N7-C8: 116.9
- N7-C8-C9: 116.2
- N7-C8-C11: 116.5
- C9-C8-C11: 87.8
- C8-C9-C10: 88.3
- C9-C10-C11: 87.8
- C10-C11-C8: 88.3